Computed electron affinities of radicals (isolated molecules, 298.15 K, ±2 kJ/mol)

| radical | anion | electron affinity (kJ/mol) |
| --- | --- | --- |
| [CH2]S(=O)(=O)c1ncc(Cc2ccccc2)cn1 | [CH2-]S(=O)(=O)c1ncc(Cc2ccccc2)cn1 | 232.1 |
| [O]n1ccc(=O)cc1 | O=c1ccn([O-])cc1 | 238.4 |
| [NH]c1cnccc1C(=O)O | [NH-]c1cnccc1C(=O)O | 299.4 |
| Nc1cnccc1C([O])=O | Nc1cnccc1C(=O)[O-] | 390.9 |
| O=C([CH]F)OCF | O=C([CH-]F)OCF | 197.9 |
| [CH2]C(=O)c1cc(CO)on1 | [CH2-]C(=O)c1cc(CO)on1 | 220.0 |
| CC(=O)c1cc(C[O])on1 | CC(=O)c1cc(C[O-])on1 | 255.2 |
| [O]B(O)c1cccc(C=Cc2ccc(Cl)cc2)c1 | [O-]B(O)c1cccc(C=Cc2ccc(Cl)cc2)c1 | 339.2 |
| C=CC1C[C](c2ccccc2)C(=O)O1 | C=CC1C[C-](c2ccccc2)C(=O)O1 | 202.4 |
| O=C1[N]C(S)C1CCO | O=C1[N-]C(S)C1CCO | 349.6 |
| O=C1NC([S])C1CCO | O=C1NC([S-])C1CCO | 282.4 |
| O=C1NC(S)[C]1CCO | O=C1NC(S)[C-]1CCO | 220.6 |
| [CH2]C(=O)OCN=CCCl | [CH2-]C(=O)OCN=CCCl | 213.5 |